# Conformers of COC(=O)/C=C/C=C/C=C\C1CC1, computed (isolated molecules, atoms numbered as in the SMILES, hydrogens last, machine-learned potential, ±0.004 eV)

{"conformer": "1", "shape": "C1-O2-C3-O4 0°; O2-C3-C5-C6 -180°; C5-C6-C7-C8 180°; C7-C8-C9-C10 179°; C9-C10-C11-C12 -54°", "energy_above_the_lowest_ev": 0.000}
{"conformer": "2", "shape": "C1-O2-C3-O4 0°; O2-C3-C5-C6 180°; C5-C6-C7-C8 180°; C7-C8-C9-C10 -179°; C9-C10-C11-C12 -77°", "energy_above_the_lowest_ev": 0.005}
{"conformer": "3", "shape": "C1-O2-C3-O4 0°; O2-C3-C5-C6 1°; C5-C6-C7-C8 -180°; C7-C8-C9-C10 178°; C9-C10-C11-C12 145°", "energy_above_the_lowest_ev": 0.033}
{"conformer": "4", "shape": "C1-O2-C3-O4 0°; O2-C3-C5-C6 180°; C5-C6-C7-C8 180°; C7-C8-C9-C10 -180°; C9-C10-C11-C12 36°", "energy_above_the_lowest_ev": 0.050}
{"conformer": "5", "shape": "C1-O2-C3-O4 0°; O2-C3-C5-C6 0°; C5-C6-C7-C8 179°; C7-C8-C9-C10 -35°; C9-C10-C11-C12 -160°", "energy_above_the_lowest_ev": 0.082}